## Geometry and vibrations of C[C@@H]1Cc2c(ccc3c2CC3)[C@H]([C@H](C)c2ccc(C(N)=O)cn2)C1, C21H24N2O, computed (gas phase, Å, at the energy minimum)

Frequencies (harmonic, cm-1): 22, 23, 30, 48, 65, 80, 109, 115, 151, 166, 178, 202, 217, 234, 238, 255, 260, 276, 314, 321, 343, 372, 382, 408, 419, 441, 448, 462, 492, 508, 515, 532, 553, 574, 600, 619, 640, 653, 708, 711, 747, 759, 770, 777, 808, 824, 842, 858, 872, 878, 890, 908, 933, 950, 956, 963, 1000, 1010, 1011, 1018, 1041, 1043, 1054, 1071, 1092, 1096, 1119, 1128, 1131, 1147, 1161, 1166, 1173, 1188, 1191, 1209, 1213, 1232, 1240, 1256, 1270, 1279, 1293, 1294, 1309, 1315, 1330, 1333, 1343, 1377, 1379, 1388, 1394, 1404, 1407, 1414, 1420, 1467, 1469, 1478, 1488, 1494, 1504, 1505, 1506, 1512, 1515, 1525, 1608, 1630, 1631, 1646, 1658, 1757, 2997, 3007, 3018, 3025, 3027, 3042, 3056, 3058, 3058, 3065, 3068, 3098, 3106, 3109, 3113, 3121, 3124, 3158, 3170, 3193, 3202, 3217, 3600, 3734
Zero-point energy: 1071 kJ/mol
Entropy at 298.15 K (vibrations below 60 cm^-1 counted as 60): 634.8 J/(mol K)
Rotational constants (GHz): 0.604, 0.105, 0.097

48
C[C@@H]1Cc2c(ccc3c2CC3)[C@H]([C@H](C)c2ccc(C(N)=O)cn2)C1 C21H24N2O
C -0.80 -2.82 2.17
C -0.52 -2.20 0.81
C 0.72 -2.81 0.17
C 1.04 -2.15 -1.14
C 0.61 -0.85 -1.45
C 0.85 -0.31 -2.73
C 1.54 -0.99 -3.73
C 1.99 -2.26 -3.39
C 1.73 -2.81 -2.15
C 2.41 -4.12 -2.48
C 2.70 -3.50 -3.90
C -0.17 -0.02 -0.44
C 0.43 1.41 -0.29
C 1.89 1.41 0.12
C -0.47 2.22 0.61
C -0.09 2.64 1.89
C -0.99 3.36 2.66
C -2.24 3.66 2.13
C -3.20 4.44 2.98
N -4.26 5.00 2.33
O -3.05 4.54 4.18
C -2.53 3.19 0.85
N -1.68 2.50 0.11
C -0.31 -0.70 0.92
H 0.04 -2.63 2.86
H -1.70 -2.41 2.62
H -0.92 -3.90 2.09
H -1.37 -2.39 0.15
H 1.56 -2.69 0.87
H 0.59 -3.88 0.02
H 0.48 0.68 -2.95
H 1.70 -0.54 -4.70
H 1.76 -5.00 -2.50
H 3.30 -4.36 -1.90
H 2.21 -4.02 -4.72
H 3.76 -3.37 -4.13
H -1.17 0.13 -0.85
H 0.35 1.89 -1.27
H 2.06 0.91 1.07
H 2.49 0.89 -0.63
H 2.27 2.43 0.21
H 0.89 2.40 2.27
H -0.75 3.69 3.66
H -4.84 5.61 2.87
H -4.24 5.14 1.33
H -3.51 3.37 0.41
H -1.14 -0.24 1.46
H 0.59 -0.53 1.53